Torsional profiles, computed (gas phase, the rest relaxed at each angle, atoms numbered as in the SMILES, hydrogens last, from a machine-learned potential, ±0.4 kJ/mol):

Oc1cc(F)ccn1:

H9-O1-C2-C3 angle (degrees): energy (kJ/mol)
- 0: 21
- 30: 26
- 60: 35
- 90: 37
- 120: 26
- 150: 9
- 180: 0
- 210: 9
- 240: 26
- 270: 37
- 300: 35
- 330: 26

C=C(C)SC:

C1-C2-S4-C5 angle (degrees): energy (kJ/mol)
- 0: 0
- 30: 7
- 60: 17
- 90: 16
- 120: 11
- 150: 9
- 180: 13
- 210: 9
- 240: 11
- 270: 16
- 300: 17
- 330: 7

CS(=O)(=O)CN=C=O:

C1-S2-C5-N6 angle (degrees): energy (kJ/mol)
- 0: 21
- 30: 11
- 60: 0
- 90: 5
- 120: 15
- 150: 12
- 180: 11
- 210: 12
- 240: 15
- 270: 5
- 300: 0
- 330: 11

CP(C)[C@@H]1CCC=C1Cl:

C1-P2-C4-C5 angle (degrees): energy (kJ/mol)
- 0: 17
- 30: 14
- 60: 2
- 90: 1
- 120: 10
- 150: 7
- 180: 0
- 210: 6
- 240: 16
- 270: 11
- 300: 1
- 330: 9

COC[C@@H]1CCO1:

O2-C3-C4-C5 angle (degrees): energy (kJ/mol)
- 0: 12
- 30: 1
- 60: 5
- 90: 27
- 120: 33
- 150: 14
- 180: 4
- 210: 10
- 240: 11
- 270: 3
- 300: 3
- 330: 13